Conformers of CC(C)[C@@]12C[C@@H](N(C)C)N[C@H]1CCCN2, computed (gas phase, atoms numbered as in the SMILES, hydrogens last, ±0.1 kcal/mol)

conformer: shape | energy above the lowest (kcal/mol)
- 1: C1-C2-C4-C5 72°; C5-C6-N7-C8 -70°; C2 on C4 axial; C5 on C4 equatorial; N10 on C11 equatorial | 0.00
- 2: C1-C2-C4-C5 69°; C5-C6-N7-C8 -67°; C2 on C4 axial; C5 on C4 equatorial; N10 on C11 equatorial | 1.33
- 3: C1-C2-C4-C5 -146°; C5-C6-N7-C8 59°; C2 on C4 axial; C5 on C4 equatorial; N10 on C11 equatorial | 3.31
- 4: C1-C2-C4-C5 -147°; C5-C6-N7-C8 60°; C2 on C4 axial; C5 on C4 equatorial; N10 on C11 equatorial | 4.11
- 5: C1-C2-C4-C5 170°; C5-C6-N7-C8 -73°; C2 on C4 axial; C5 on C4 equatorial; N10 on C11 equatorial | 4.74